**Bond lengths and angles (computed, gas phase, atoms numbered as in the SMILES, hydrogens last)**

**COc1nnccc1C(=O)O**

| bond | length (Å) |
| --- | --- |
| C1-O2 | 1.436 |
| O2-C3 | 1.349 |
| C3:N4 | 1.317 |
| N4:N5 | 1.337 |
| N5:C6 | 1.324 |
| C6:C7 | 1.397 |
| C7:C8 | 1.373 |
| C8-C9 | 1.505 |
| C9=O10 | 1.200 |
| C9-O11 | 1.334 |
| C8:C3 | 1.410 |
| C1-H12 | 1.086 |
| C1-H13 | 1.086 |
| C1-H14 | 1.084 |
| C6-H15 | 1.080 |
| C7-H16 | 1.080 |
| O11-H17 | 0.970 |

| angle | value (degrees) |
| --- | --- |
| C1-O2-C3 | 117.1 |
| O2-C3-N4 | 117.7 |
| O2-C3-C8 | 118.0 |
| N4-C3-C8 | 124.3 |
| C3-N4-N5 | 119.9 |
| N4-N5-C6 | 119.0 |
| N5-C6-C7 | 123.3 |
| C6-C7-C8 | 118.4 |
| C7-C8-C9 | 118.4 |
| C7-C8-C3 | 115.1 |
| C9-C8-C3 | 126.5 |
| C8-C9-O10 | 120.9 |
| C8-C9-O11 | 117.3 |
| O10-C9-O11 | 121.7 |

**COc1nncn1C#C[C@@H]1[C@H](N(C)C(F)F)CS[C@@]1(F)C(C)=O**

| bond | length (Å) |
| --- | --- |
| C1-O2 | 1.437 |
| O2-C3 | 1.325 |
| C3:N4 | 1.295 |
| N4:N5 | 1.399 |
| N5:C6 | 1.294 |
| C6:N7 | 1.384 |
| N7-C8 | 1.349 |
| C8#C9 | 1.202 |
| C9-C10 | 1.456 |
| C10-C11 | 1.557 |
| C11-N12 | 1.443 |
| N12-C13 | 1.457 |
| N12-C14 | 1.396 |
| C14-F15 | 1.374 |
| C14-F16 | 1.364 |
| C11-C17 | 1.525 |
| C17-S18 | 1.816 |
| S18-C19 | 1.828 |
| C19-F20 | 1.380 |
| C19-C21 | 1.532 |
| C21-C22 | 1.500 |
| C21=O23 | 1.209 |
| N7:C3 | 1.374 |
| C19-C10 | 1.532 |
| C1-H24 | 1.087 |
| C1-H25 | 1.087 |
| C1-H26 | 1.083 |
| C6-H27 | 1.075 |
| C10-H28 | 1.090 |
| C11-H29 | 1.090 |
| C13-H30 | 1.086 |
| C13-H31 | 1.092 |
| C13-H32 | 1.088 |
| C14-H33 | 1.084 |
| C17-H34 | 1.088 |
| C17-H35 | 1.086 |
| C22-H36 | 1.089 |
| C22-H37 | 1.085 |
| C22-H38 | 1.089 |

| angle | value (degrees) |
| --- | --- |
| C1-O2-C3 | 113.3 |
| O2-C3-N4 | 129.1 |
| O2-C3-N7 | 119.1 |
| N4-C3-N7 | 111.8 |
| C3-N4-N5 | 106.5 |
| N4-N5-C6 | 107.8 |
| N5-C6-N7 | 110.7 |
| C6-N7-C8 | 129.9 |
| C6-N7-C3 | 103.2 |
| C8-N7-C3 | 126.8 |
| N7-C8-C9 | 176.6 |
| C8-C9-C10 | 175.4 |
| C9-C10-C11 | 110.9 |
| C9-C10-C19 | 110.6 |